# Vibrations, calculated (isolated molecules, harmonic)

## C#C[C@]1(COC(C)C)C[C@H]1C[C@@H]1CCCC[C@H](F)CC1, C18H29FO

Frequencies (harmonic, cm-1): 22, 36, 43, 50, 64, 70, 88, 116, 144, 154, 194, 207, 224, 230, 231, 247, 262, 272, 293, 310, 333, 334, 347, 392, 408, 432, 445, 456, 493, 501, 512, 531, 555, 584, 604, 609, 662, 721, 763, 798, 812, 824, 827, 838, 861, 872, 898, 926, 928, 934, 951, 955, 966, 992, 992, 1018, 1030, 1055, 1063, 1071, 1086, 1104, 1111, 1118, 1135, 1145, 1149, 1157, 1158, 1175, 1199, 1212, 1220, 1233, 1260, 1268, 1274, 1302, 1307, 1316, 1322, 1331, 1345, 1361, 1372, 1375, 1377, 1383, 1392, 1395, 1402, 1405, 1408, 1414, 1420, 1423, 1431, 1439, 1485, 1487, 1488, 1490, 1492, 1494, 1496, 1499, 1500, 1504, 1509, 1515, 1518, 2167, 3005, 3006, 3011, 3018, 3021, 3029, 3035, 3035, 3039, 3040, 3050, 3051, 3053, 3055, 3058, 3060, 3077, 3082, 3090, 3099, 3110, 3114, 3116, 3122, 3129, 3134, 3168, 3234, 3462
Zero-point energy: 11.941 eV
Entropy at 298.15 K (vibrations below 60 cm^-1 counted as 60): 629.7 J/(mol K)
Rotational constants (GHz): 0.405, 0.252, 0.212

## C#C[C@]1(CO[C@H]2[C@@H]3C[C@H](NC)C[C@H](C)[C@H]32)C[C@H](OC)CCN1, C18H30N2O2

Frequencies (harmonic, cm-1): 10, 25, 34, 48, 56, 80, 90, 101, 109, 121, 140, 164, 196, 204, 223, 230, 242, 252, 291, 293, 304, 316, 324, 349, 369, 386, 402, 415, 422, 469, 490, 496, 520, 535, 558, 570, 596, 638, 656, 675, 709, 719, 756, 766, 797, 822, 851, 857, 870, 872, 908, 931, 938, 940, 982, 986, 991, 1011, 1015, 1037, 1056, 1063, 1070, 1094, 1104, 1123, 1126, 1129, 1138, 1146, 1160, 1162, 1165, 1168, 1179, 1184, 1187, 1197, 1212, 1220, 1229, 1238, 1260, 1265, 1281, 1289, 1306, 1312, 1323, 1328, 1356, 1363, 1366, 1369, 1380, 1385, 1392, 1394, 1409, 1411, 1414, 1438, 1460, 1466, 1476, 1482, 1485, 1486, 1496, 1498, 1501, 1504, 1505, 1506, 1508, 1511, 1514, 1520, 1531, 2154, 2975, 2985, 2990, 2994, 3012, 3014, 3014, 3025, 3042, 3044, 3047, 3055, 3060, 3064, 3066, 3074, 3083, 3086, 3087, 3097, 3099, 3099, 3105, 3112, 3122, 3124, 3132, 3460, 3501, 3530
Zero-point energy: 12.600 eV
Entropy at 298.15 K (vibrations below 60 cm^-1 counted as 60): 662.1 J/(mol K)
Rotational constants (GHz): 0.553, 0.128, 0.124

## C#C[C@]1(CO[C@H]2CC[C@H]3NCCC[C@@H]3O2)CCC[C@@H](C(=O)OC)C1, C19H29NO4

Frequencies (harmonic, cm-1): 9, 21, 25, 41, 63, 80, 92, 108, 111, 144, 157, 163, 183, 202, 227, 240, 249, 262, 296, 296, 310, 334, 343, 355, 378, 385, 406, 419, 444, 456, 471, 491, 512, 522, 557, 563, 579, 635, 647, 653, 696, 728, 752, 779, 781, 836, 845, 863, 866, 886, 890, 898, 912, 918, 935, 939, 972, 984, 998, 1005, 1012, 1029, 1047, 1060, 1071, 1073, 1082, 1096, 1120, 1135, 1139, 1145, 1153, 1167, 1170, 1177, 1185, 1189, 1200, 1208, 1217, 1228, 1231, 1239, 1249, 1279, 1294, 1295, 1303, 1317, 1319, 1328, 1336, 1341, 1354, 1364, 1373, 1377, 1379, 1380, 1387, 1387, 1390, 1407, 1413, 1418, 1429, 1432, 1478, 1480, 1485, 1488, 1490, 1493, 1496, 1498, 1498, 1502, 1509, 1509, 1511, 1520, 1790, 2163, 2908, 2939, 2999, 3011, 3029, 3034, 3035, 3037, 3038, 3042, 3042, 3044, 3052, 3055, 3063, 3064, 3082, 3086, 3088, 3088, 3090, 3096, 3096, 3102, 3109, 3144, 3177, 3460, 3522
Zero-point energy: 12.664 eV
Entropy at 298.15 K (vibrations below 60 cm^-1 counted as 60): 662.2 J/(mol K)
Rotational constants (GHz): 0.449, 0.111, 0.106

## C#C[C@]1(COCC=O)COC[C@H]2C[C@@H](NC(C)=O)C[C@@H]21, C15H21NO4

Frequencies (harmonic, cm-1): 14, 21, 44, 48, 49, 61, 97, 105, 109, 124, 152, 174, 190, 216, 235, 270, 279, 288, 330, 332, 358, 367, 395, 430, 438, 452, 483, 500, 576, 600, 622, 645, 648, 651, 659, 684, 722, 774, 793, 851, 863, 867, 919, 938, 949, 964, 976, 992, 1009, 1014, 1025, 1059, 1081, 1092, 1106, 1117, 1130, 1140, 1154, 1166, 1185, 1196, 1214, 1219, 1245, 1265, 1278, 1280, 1297, 1301, 1310, 1330, 1335, 1344, 1351, 1377, 1388, 1390, 1396, 1405, 1408, 1409, 1424, 1429, 1466, 1480, 1491, 1494, 1494, 1498, 1506, 1512, 1540, 1741, 1796, 2168, 2914, 2965, 2976, 3008, 3011, 3012, 3023, 3036, 3056, 3057, 3067, 3071, 3088, 3101, 3109, 3120, 3121, 3140, 3148, 3461, 3657
Zero-point energy: 9.389 eV
Entropy at 298.15 K (vibrations below 60 cm^-1 counted as 60): 622.5 J/(mol K)
Rotational constants (GHz): 0.438, 0.215, 0.175

## C#C[C@]1(COCC=O)COC[C@@H]2C[C@H](NC(C)=O)C[C@H]21, C15H21NO4

Frequencies (harmonic, cm-1): 17, 39, 40, 47, 53, 63, 95, 110, 114, 127, 162, 172, 188, 229, 241, 268, 272, 286, 328, 337, 361, 403, 406, 416, 430, 464, 493, 500, 557, 583, 605, 641, 648, 654, 658, 680, 720, 774, 828, 862, 865, 867, 919, 935, 952, 966, 987, 997, 1007, 1018, 1028, 1059, 1073, 1081, 1090, 1115, 1123, 1139, 1157, 1160, 1180, 1205, 1208, 1219, 1246, 1265, 1272, 1280, 1301, 1305, 1312, 1326, 1340, 1346, 1353, 1375, 1386, 1389, 1394, 1404, 1408, 1414, 1421, 1438, 1464, 1479, 1492, 1495, 1496, 1501, 1506, 1518, 1540, 1743, 1792, 2168, 2916, 2962, 2969, 2970, 2993, 3001, 3015, 3052, 3055, 3067, 3089, 3092, 3098, 3104, 3106, 3114, 3136, 3147, 3152, 3461, 3655
Zero-point energy: 9.394 eV
Entropy at 298.15 K (vibrations below 60 cm^-1 counted as 60): 619.4 J/(mol K)
Rotational constants (GHz): 0.423, 0.233, 0.213